Conformers, computed (gas phase, atoms numbered as in the SMILES, hydrogens last, ±0.1 kcal/mol)

N[C@H](C(=O)NCc1ccco1)c1ccc(F)cc1

conformer	shape	ΔE (kcal/mol)
1	H19-N1-C2-C3 171°; N1-C2-C3-O4 157°; C2-C3-N5-C6 179°; C3-N5-C6-C7 -91°; N5-C6-C7-C8 104°	0.00
2	H19-N1-C2-C3 169°; N1-C2-C3-O4 159°; C2-C3-N5-C6 -167°; C3-N5-C6-C7 115°; N5-C6-C7-C8 113°	0.42
3	H19-N1-C2-C3 -71°; N1-C2-C3-O4 158°; C2-C3-N5-C6 -173°; C3-N5-C6-C7 -149°; N5-C6-C7-C8 121°	0.46
4	H19-N1-C2-C3 -158°; N1-C2-C3-O4 39°; C2-C3-N5-C6 -172°; C3-N5-C6-C7 89°; N5-C6-C7-C8 -102°	0.62
5	H19-N1-C2-C3 -43°; N1-C2-C3-O4 -7°; C2-C3-N5-C6 161°; C3-N5-C6-C7 -75°; N5-C6-C7-C8 101°	0.79

CCO[C@H]1CS[C@@H](S)C1

conformer	shape	ΔE (kcal/mol)
1	C1-C2-O3-C4 175°; C2-O3-C4-C5 70°; S6-C7-S8-H19 57°	0.00
2	C1-C2-O3-C4 -178°; C2-O3-C4-C5 166°; S6-C7-S8-H19 57°	0.19
3	C1-C2-O3-C4 175°; C2-O3-C4-C5 72°; S6-C7-S8-H19 -66°	0.78
4	C1-C2-O3-C4 -86°; C2-O3-C4-C5 163°; S6-C7-S8-H19 57°	0.89